Computed vibrations (gas phase, harmonic):

**C[C@@H](NC(=O)Nc1ccno1)c1cnn(C(=O)[C@H]2CCNC2)c1F, C14H17FN6O3**

Vibrational wavenumbers, cm⁻¹: 9, 12, 22, 29, 51, 64, 83, 90, 99, 106, 129, 170, 191, 203, 227, 238, 269, 277, 297, 308, 311, 328, 388, 411, 432, 462, 477, 486, 521, 529, 590, 621, 630, 656, 673, 696, 699, 724, 728, 749, 750, 754, 772, 790, 871, 881, 898, 900, 917, 917, 928, 937, 944, 961, 990, 1003, 1016, 1022, 1046, 1055, 1071, 1106, 1132, 1135, 1149, 1174, 1195, 1219, 1226, 1229, 1244, 1284, 1302, 1307, 1318, 1327, 1336, 1340, 1347, 1361, 1367, 1374, 1386, 1402, 1424, 1437, 1462, 1492, 1498, 1503, 1504, 1508, 1513, 1530, 1549, 1577, 1666, 1673, 1762, 1789, 3039, 3052, 3059, 3073, 3085, 3095, 3116, 3127, 3130, 3133, 3142, 3252, 3257, 3289, 3521, 3621, 3641
Zero-point energy: 850 kJ/mol
Entropy at 298.15 K (vibrations below 60 cm^-1 counted as 60): 648.7 J/(mol K)
Rotational constants (GHz): 0.459, 0.108, 0.103

**C=CCOC(=O)CO, C5H8O3**

Vibrational wavenumbers, cm⁻¹: 58, 74, 89, 117, 226, 310, 349, 368, 396, 502, 589, 671, 713, 889, 947, 958, 989, 1015, 1029, 1047, 1133, 1196, 1260, 1261, 1309, 1314, 1329, 1397, 1463, 1479, 1497, 1504, 1696, 1786, 3040, 3076, 3082, 3146, 3148, 3184, 3242, 3757
Zero-point energy: 339 kJ/mol
Entropy at 298.15 K (vibrations below 60 cm^-1 counted as 60): 390.5 J/(mol K)
Rotational constants (GHz): 5.958, 0.953, 0.919

**C=C(C)[C@@H]1NC(=O)[C@@H]1OC(F)(F)F, C7H8F3NO2**

Vibrational wavenumbers, cm⁻¹: 41, 50, 55, 76, 123, 170, 179, 209, 274, 320, 371, 398, 447, 462, 508, 522, 561, 613, 643, 671, 714, 744, 780, 834, 910, 931, 933, 973, 975, 1037, 1057, 1074, 1168, 1189, 1193, 1204, 1263, 1292, 1317, 1330, 1356, 1380, 1415, 1420, 1460, 1490, 1505, 1705, 1874, 3043, 3084, 3109, 3112, 3138, 3147, 3237, 3626
Zero-point energy: 399 kJ/mol
Entropy at 298.15 K (vibrations below 60 cm^-1 counted as 60): 467.5 J/(mol K)
Rotational constants (GHz): 1.032, 0.680, 0.502

**C=C(C)[C@@H]1NC(=O)[C@H]1OC(F)(F)F, C7H8F3NO2**

Vibrational wavenumbers, cm⁻¹: 18, 46, 64, 75, 110, 192, 195, 210, 257, 304, 360, 396, 446, 482, 487, 533, 560, 585, 633, 673, 726, 734, 761, 892, 919, 932, 946, 980, 1016, 1022, 1061, 1074, 1142, 1192, 1192, 1201, 1264, 1274, 1276, 1319, 1376, 1390, 1411, 1422, 1448, 1490, 1500, 1706, 1877, 3039, 3069, 3102, 3118, 3138, 3155, 3244, 3630
Zero-point energy: 399 kJ/mol
Entropy at 298.15 K (vibrations below 60 cm^-1 counted as 60): 468.2 J/(mol K)
Rotational constants (GHz): 1.063, 0.631, 0.447

**C=CC[C@@H]1C[C@@H]1CC, C8H14**

Vibrational wavenumbers, cm⁻¹: 69, 76, 123, 169, 210, 231, 295, 345, 413, 488, 554, 606, 765, 794, 817, 860, 907, 933, 941, 981, 983, 1006, 1026, 1051, 1077, 1090, 1124, 1148, 1162, 1206, 1243, 1261, 1303, 1327, 1339, 1356, 1414, 1423, 1445, 1452, 1483, 1492, 1505, 1509, 1514, 1692, 3021, 3034, 3037, 3054, 3076, 3109, 3115, 3130, 3134, 3143, 3151, 3155, 3224, 3240
Zero-point energy: 525 kJ/mol
Entropy at 298.15 K (vibrations below 60 cm^-1 counted as 60): 392.5 J/(mol K)
Rotational constants (GHz): 3.073, 1.319, 1.076

**C#CN1CC[C@@]2(CC)NC[C@@H]2[C@@H]1CC, C12H20N2**

Vibrational wavenumbers, cm⁻¹: 56, 93, 112, 121, 142, 160, 179, 208, 224, 253, 284, 290, 317, 344, 376, 386, 423, 434, 485, 528, 535, 592, 621, 659, 688, 705, 796, 804, 813, 833, 853, 909, 954, 969, 989, 998, 1010, 1024, 1052, 1058, 1072, 1098, 1101, 1125, 1143, 1162, 1176, 1208, 1222, 1227, 1254, 1285, 1290, 1309, 1317, 1326, 1334, 1356, 1361, 1378, 1394, 1397, 1416, 1422, 1424, 1439, 1492, 1498, 1501, 1508, 1510, 1512, 1515, 1516, 1530, 2180, 2960, 2996, 3034, 3039, 3039, 3045, 3048, 3058, 3059, 3093, 3099, 3106, 3108, 3112, 3119, 3121, 3122, 3125, 3473, 3507
Zero-point energy: 799 kJ/mol
Entropy at 298.15 K (vibrations below 60 cm^-1 counted as 60): 488.4 J/(mol K)
Rotational constants (GHz): 0.904, 0.607, 0.471